# Conformers, calculated (gas phase, atoms numbered as in the SMILES, hydrogens last, machine-learned potential, ±0.1 kcal/mol)

## CC(C)CN(C)C(=O)Cc1ccc(F)cc1

{"conformer": "1", "shape": "C1-C2-C4-N5 -57°; C2-C4-N5-C6 -56°; C4-N5-C7-O8 -172°; N5-C7-C9-C10 -83°; C7-C9-C10-C11 133°", "delta_e_kcal_per_mol": 0.00}
{"conformer": "2", "shape": "C1-C2-C4-N5 58°; C2-C4-N5-C6 79°; C4-N5-C7-O8 4°; N5-C7-C9-C10 -81°; C7-C9-C10-C11 -45°", "delta_e_kcal_per_mol": 0.69}
{"conformer": "3", "shape": "C1-C2-C4-N5 178°; C2-C4-N5-C6 -69°; C4-N5-C7-O8 4°; N5-C7-C9-C10 -81°; C7-C9-C10-C11 -47°", "delta_e_kcal_per_mol": 0.99}
{"conformer": "4", "shape": "C1-C2-C4-N5 -61°; C2-C4-N5-C6 -83°; C4-N5-C7-O8 -5°; N5-C7-C9-C10 -72°; C7-C9-C10-C11 137°", "delta_e_kcal_per_mol": 1.25}
{"conformer": "5", "shape": "C1-C2-C4-N5 -177°; C2-C4-N5-C6 -101°; C4-N5-C7-O8 172°; N5-C7-C9-C10 88°; C7-C9-C10-C11 -132°", "delta_e_kcal_per_mol": 1.42}

## CCC(=O)N(C)CC#N

{"conformer": "1", "shape": "C1-C2-C3-O4 -1°; C2-C3-N5-C6 12°; C3-N5-C7-C8 -99°", "delta_e_kcal_per_mol": 0.00}
{"conformer": "2", "shape": "C1-C2-C3-O4 94°; C2-C3-N5-C6 11°; C3-N5-C7-C8 -99°", "delta_e_kcal_per_mol": 0.91}
{"conformer": "3", "shape": "C1-C2-C3-O4 -95°; C2-C3-N5-C6 11°; C3-N5-C7-C8 -104°", "delta_e_kcal_per_mol": 1.07}
{"conformer": "4", "shape": "C1-C2-C3-O4 1°; C2-C3-N5-C6 -171°; C3-N5-C7-C8 -83°", "delta_e_kcal_per_mol": 1.11}
{"conformer": "5", "shape": "C1-C2-C3-O4 -94°; C2-C3-N5-C6 -174°; C3-N5-C7-C8 -97°", "delta_e_kcal_per_mol": 2.22}